Relaxed molecules, calculated positions (Å). Atoms in no particular order

O1: at (-1.422, 1.943, -0.066)
S2: at (-1.868, 0.593, 0.133)
H3: at (1.689, -2.432, 0.104)
H4: at (-0.265, -0.066, 1.646)
C5: at (-0.467, -0.378, 0.617)
H6: at (1.871, 1.240, 1.329)
H7: at (-3.156, 0.543, -1.781)
C8: at (-2.323, -0.068, -1.440)
C9: at (1.729, 1.346, 0.253)
H10: at (-2.638, -1.100, -1.314)
H11: at (1.065, 2.185, 0.056)
H12: at (-0.788, -1.420, 0.628)
H13: at (3.074, -1.365, -0.109)
P14: at (1.011, -0.169, -0.485)
O15: at (-2.935, 0.326, 1.054)
C16: at (2.073, -1.436, 0.315)
H17: at (-1.481, 0.015, -2.120)
H18: at (2.693, 1.541, -0.217)
H19: at (2.137, -1.295, 1.395)

Bonds of each atom but hydrogen, with their lengths:
O1: S2 1.436
S2: O1 1.436, C5 1.772, C8 1.766, O15 1.435
C5: S2 1.772, H4 1.094, H12 1.090, P14 1.855
C8: S2 1.766, H7 1.088, H10 1.086, H17 1.085
C9: H6 1.090, H11 1.088, P14 1.832, H18 1.090
P14: C5 1.855, C9 1.832, C16 1.837
O15: S2 1.435
C16: H3 1.088, H13 1.089, P14 1.837, H19 1.091

Double bonds: O1=S2, S2=O15

SMILES: CP(C)CS(C)(=O)=O

Atoms in the order of the SMILES: C16, P14, C9, C5, S2, C8, O1, O15

---

H1: at (-1.442, -1.029, 2.640)
C2: at (-1.149, 2.448, -1.235)
H3: at (2.926, 0.376, 0.088)
O4: at (-2.029, 1.442, -1.149)
F5: at (-1.815, 3.582, -1.290)
H6: at (1.441, -1.896, 1.429)
C7: at (2.715, -0.556, -0.442)
C8: at (-0.575, -1.379, 0.976)
H9: at (-2.090, -0.563, -1.393)
C10: at (-1.386, -0.160, 0.564)
H11: at (-0.450, 0.086, -1.348)
H12: at (3.324, -1.356, -0.012)
O13: at (-0.940, -1.770, 2.271)
O14: at (1.341, -0.876, -0.370)
F15: at (-0.310, 2.489, -0.194)
F16: at (-0.383, 2.356, -2.330)
C17: at (-1.444, 0.169, -0.911)
C18: at (0.918, -1.058, 0.960)
O19: at (-1.961, 0.490, 1.405)
H20: at (1.106, -0.159, 1.558)
H21: at (2.965, -0.437, -1.492)
H22: at (-0.760, -2.199, 0.275)

Bonds of each atom but hydrogen, with their lengths:
C2: O4 1.339, F5 1.316, F15 1.338, F16 1.339
O4: C2 1.339, C17 1.421
F5: C2 1.316
C7: H3 1.093, H12 1.094, O14 1.413, H21 1.086
C8: C10 1.521, O13 1.401, C18 1.527, H22 1.095
C10: C8 1.521, C17 1.512, O19 1.208
O13: H1 0.968, C8 1.401
O14: C7 1.413, C18 1.407
F15: C2 1.338
F16: C2 1.339
C17: O4 1.421, H9 1.089, C10 1.512, H11 1.089
C18: H6 1.093, C8 1.527, O14 1.407, H20 1.096
O19: C10 1.208

Double bond: C10=O19

SMILES: COC[C@@H](O)C(=O)COC(F)(F)F

Atoms in the order of the SMILES: C7, O14, C18, C8, O13, C10, O19, C17, O4, C2, F15, F16, F5

---

O1: at (-0.507, -2.233, 2.633)
F2: at (-1.533, 2.453, -3.637)
C3: at (2.522, -1.331, -0.041)
H4: at (1.011, 1.938, 0.465)
C5: at (0.222, 1.369, -0.009)
C6: at (-1.781, -0.114, -1.243)
H7: at (-2.560, -0.686, -1.724)
C8: at (-0.511, 1.929, -1.046)
F9: at (-3.171, 2.731, -2.274)
H10: at (2.930, -2.274, -0.409)
H11: at (1.132, -2.486, 0.936)
C12: at (-1.512, 1.184, -1.661)
O13: at (3.538, -0.438, 0.350)
C14: at (-2.315, 1.818, -2.756)
H15: at (-1.248, -1.681, 0.119)
F16: at (-3.039, 0.924, -3.436)
H17: at (1.427, 0.227, 1.955)
H18: at (-1.109, -0.559, 4.066)
C19: at (-1.040, -0.670, -0.208)
C20: at (-0.037, 0.069, 0.418)
H21: at (3.983, -0.837, 1.102)
H22: at (-0.302, 2.934, -1.382)
C23: at (-0.110, -1.097, 2.587)
O24: at (-0.480, -0.147, 3.459)
H25: at (2.006, -0.824, -0.860)
C26: at (0.811, -0.556, 1.517)
N27: at (1.672, -1.643, 1.081)

Bonds of each atom but hydrogen, with their lengths:
O1: C23 1.204
F2: C14 1.338
C3: H10 1.091, O13 1.408, H25 1.093, N27 1.442
C5: H4 1.082, C8 1.388, C20 1.393
C6: H7 1.080, C12 1.390, C19 1.389
C8: C5 1.388, C12 1.391, H22 1.080
F9: C14 1.341
C12: C6 1.390, C8 1.391, C14 1.499
O13: C3 1.408, H21 0.961
C14: F2 1.338, F9 1.341, C12 1.499, F16 1.336
F16: C14 1.336
C19: C6 1.389, H15 1.083, C20 1.394
C20: C5 1.393, C19 1.394, C26 1.522
C23: O1 1.204, O24 1.342, C26 1.512
O24: H18 0.966, C23 1.342
C26: H17 1.088, C20 1.522, C23 1.512, N27 1.454
N27: C3 1.442, H11 1.012, C26 1.454

Double bond: O1=C23
Aromatic bonds: C5:C8, C5:C20, C6:C12, C6:C19, C8:C12, C19:C20

SMILES: O=C(O)[C@@H](NCO)c1ccc(C(F)(F)F)cc1

Atoms in the order of the SMILES: O1, C23, O24, C26, N27, C3, O13, C20, C19, C6, C12, C14, F9, F16, F2, C8, C5

---

C1: at (1.484, -1.116, -3.197)
O2: at (1.484, 0.684, -1.266)
C3: at (-1.706, 0.868, 1.676)
H4: at (-2.113, 1.884, 1.704)
C5: at (-0.574, -0.092, -0.331)
H6: at (-2.516, 0.180, 1.444)
C7: at (-1.224, 0.560, 3.088)
H8: at (1.545, -0.148, -3.686)
H9: at (0.191, 1.524, 0.714)
H10: at (1.173, -3.048, -3.702)
C11: at (0.551, -0.084, -1.292)
O12: at (0.409, -1.049, -2.212)
O13: at (-1.842, -0.201, 3.796)
H14: at (0.384, -1.973, -4.658)
C15: at (-0.619, 0.806, 0.654)
H16: at (2.409, -1.305, -2.661)
H17: at (-1.341, -0.843, -0.465)
H18: at (0.152, 1.098, 4.624)
C19: at (0.030, 1.249, 3.556)
H20: at (-0.002, 2.313, 3.323)
N21: at (1.234, -2.140, -4.140)
H22: at (0.890, 0.830, 3.031)

Bonds of each atom but hydrogen, with their lengths:
C1: H8 1.086, O12 1.460, H16 1.086, N21 1.414
O2: C11 1.209
C3: H4 1.095, H6 1.088, C7 1.523, C15 1.493
C5: C11 1.480, C15 1.334, H17 1.082
C7: C3 1.523, O13 1.209, C19 1.505
C11: O2 1.209, C5 1.480, O12 1.341
O12: C1 1.460, C11 1.341
O13: C7 1.209
C15: C3 1.493, C5 1.334, H9 1.084
C19: C7 1.505, H18 1.085, H20 1.090, H22 1.091
N21: C1 1.414, H10 1.010, H14 1.009

Double bonds: O2=C11, C5=C15, C7=O13

SMILES: CC(=O)C/C=C/C(=O)OCN

Atoms in the order of the SMILES: C19, C7, O13, C3, C15, C5, C11, O2, O12, C1, N21

---

C1: at (1.356, -0.214, 2.072)
H2: at (-0.526, 0.401, 3.014)
H3: at (0.066, -3.233, -2.111)
O4: at (-1.223, 0.478, -1.388)
Cl5: at (2.339, 1.277, 2.309)
H6: at (1.172, -1.765, -2.048)
C7: at (-1.026, 1.816, -1.532)
H8: at (-1.571, -2.051, -0.599)
C9: at (-0.860, 0.154, 0.969)
H10: at (-1.679, 2.202, -2.300)
H11: at (-1.908, 0.415, 1.059)
C12: at (-0.413, -0.183, -0.426)
C13: at (-0.092, 0.131, 2.060)
H14: at (-0.141, 3.642, -1.130)
H15: at (1.690, -0.676, 1.152)
H16: at (0.635, 0.087, -0.582)
C17: at (0.372, -2.336, -1.592)
C18: at (-0.171, 2.596, -0.871)
C19: at (-0.568, -1.654, -0.711)
H20: at (0.482, 2.250, -0.084)
H21: at (1.602, -0.868, 2.903)
O22: at (0.465, -2.468, -0.165)

Bonds of each atom but hydrogen, with their lengths:
C1: Cl5 1.802, C13 1.489, H15 1.082, H21 1.086
O4: C7 1.360, C12 1.421
Cl5: C1 1.802
C7: O4 1.360, H10 1.079, C18 1.333
C9: H11 1.084, C12 1.503, C13 1.334
C12: O4 1.421, C9 1.503, H16 1.093, C19 1.506
C13: C1 1.489, H2 1.082, C9 1.334
C17: H3 1.081, H6 1.084, C19 1.458, O22 1.436
C18: C7 1.333, H14 1.078, H20 1.080
C19: H8 1.085, C12 1.506, C17 1.458, O22 1.424
O22: C17 1.436, C19 1.424

Double bonds: C7=C18, C9=C13

SMILES: C=CO[C@@H](/C=C\CCl)[C@H]1CO1

Atoms in the order of the SMILES: C18, C7, O4, C12, C9, C13, C1, Cl5, C19, C17, O22

---

O1: at (-1.265, 2.627, 3.264)
H2: at (-0.663, -0.857, -2.778)
C3: at (0.673, -0.274, -0.374)
C4: at (0.110, -1.540, -2.443)
H5: at (1.766, -0.215, -2.201)
B6: at (-0.839, 2.613, 1.965)
H7: at (-0.424, -0.208, 2.774)
O8: at (-0.891, 3.773, 1.256)
C9: at (0.397, -0.852, 0.838)
C10: at (-0.298, 1.342, 1.264)
S11: at (0.254, 1.386, -0.365)
H12: at (-0.768, -3.216, -3.368)
H13: at (-1.231, 4.499, 1.783)
H14: at (-1.198, 1.778, 3.698)
C15: at (0.041, -2.829, -2.766)
C16: at (-0.150, 0.067, 1.765)
H17: at (0.578, -1.896, 1.049)
H18: at (1.906, -1.726, -1.314)
C19: at (1.206, -0.942, -1.608)
H20: at (0.797, -3.530, -2.437)

Bonds of each atom but hydrogen, with their lengths:
O1: B6 1.367, H14 0.956
C3: C9 1.371, S11 1.712, C19 1.501
C4: H2 1.085, C15 1.331, C19 1.502
B6: O1 1.367, O8 1.361, C10 1.549
O8: B6 1.361, H13 0.959
C9: C3 1.371, C16 1.415, H17 1.080
C10: B6 1.549, S11 1.721, C16 1.378
S11: C3 1.712, C10 1.721
C15: C4 1.331, H12 1.080, H20 1.082
C16: H7 1.081, C9 1.415, C10 1.378
C19: C3 1.501, C4 1.502, H5 1.093, H18 1.091

Double bond: C4=C15
Aromatic bonds: C3:C9, C3:S11, C9:C16, C10:S11, C10:C16

SMILES: C=CCc1ccc(B(O)O)s1

Atoms in the order of the SMILES: C15, C4, C19, C3, C9, C16, C10, B6, O1, O8, S11